Tautomers, calculated (gas phase, 298.15 K, machine-learned potential, ±0.013 eV):

{"tautomer_a": "CC#CCC=N", "tautomer_b": "CC#CC=CN", "delta_h_a_to_b_ev": -0.177, "delta_g_a_to_b_ev": -0.177, "b_at_equilibrium": ">99"}
{"tautomer_a": "CC#CCC=O", "tautomer_b": "CC#CC=CO", "delta_h_a_to_b_ev": 0.058, "delta_g_a_to_b_ev": 0.089, "b_at_equilibrium": 3}